Calculated reaction enthalpies from bond strengths (gas phase, 298.15 K, bond dissociation enthalpies in kcal/mol, machine-learned potential, ±0.6 kcal/mol)

Oc1cccc(NCC(F)(F)F)c1 + methane, C → CNc1cccc(O)c1 + CC(F)(F)F; broken N-C in Oc1cccc(NCC(F)(F)F)c1 73.7, C-H in methane, C 104.7; formed N-C in CNc1cccc(O)c1 72.0, C-H in CC(F)(F)F 106.1; ΔH 178.4 - 178.1 = 0.3 kcal/mol